**Geometry and vibrations of NN[C@@]1(Br)CC[C@@H]2C[C@H]3[C@H](O)N[C@@H](N)C[C@H]3S[C@@H]2C1, C12H23BrN4OS (computed, isolated molecules, Å, at the energy minimum)**

Frequencies (harmonic, cm-1): 41, 56, 64, 103, 137, 147, 157, 173, 180, 180, 202, 239, 247, 261, 279, 285, 319, 337, 346, 358, 366, 400, 406, 435, 458, 484, 504, 544, 554, 587, 593, 644, 666, 706, 756, 776, 780, 790, 834, 840, 854, 870, 906, 927, 937, 956, 966, 967, 995, 1007, 1027, 1032, 1037, 1066, 1091, 1107, 1116, 1126, 1145, 1154, 1164, 1173, 1201, 1219, 1225, 1243, 1250, 1261, 1265, 1274, 1286, 1300, 1305, 1310, 1330, 1334, 1353, 1355, 1360, 1364, 1372, 1378, 1395, 1397, 1408, 1413, 1422, 1447, 1478, 1480, 1482, 1486, 1494, 1502, 1522, 1646, 1662, 2992, 3005, 3013, 3034, 3038, 3041, 3050, 3051, 3054, 3056, 3071, 3084, 3091, 3099, 3111, 3146, 3442, 3477, 3502, 3519, 3591, 3593, 3816
Zero-point energy: 9.978 eV
Entropy at 298.15 K (vibrations below 60 cm^-1 counted as 60): 578.5 J/(mol K)
Rotational constants (GHz): 0.716, 0.123, 0.118

42
NN[C@@]1(Br)CC[C@@H]2C[C@H]3[C@H](O)N[C@@H](N)C[C@H]3S[C@@H]2C1
C 1.0557 -0.1678 -0.8587
O -2.6143 -1.2426 2.8904
H 4.0400 3.9436 -1.4516
N -3.3808 -1.4521 0.6975
H -0.6944 0.0536 2.1301
H 0.1843 1.7129 -1.2159
H -0.7743 -3.3997 -0.3627
H 3.1542 -0.6240 -1.1592
S 1.2488 -1.4253 0.4413
H 2.4270 0.2449 -2.4925
C 2.6055 1.6918 0.6002
C 2.9946 1.4922 -0.8469
N 2.6000 2.5636 -1.6794
C 2.4599 0.1778 -1.4031
H -3.0508 -4.1106 -1.0985
H 2.5172 4.5368 -1.6882
H 2.8854 2.3743 -2.6340
C -1.2703 -2.4455 -0.1735
C -2.6377 -0.6185 1.6220
C 0.2951 1.0551 -0.3504
Br 5.0490 1.3439 -0.8854
H -0.4406 -2.2769 1.7923
H -1.6142 1.5967 0.4621
H 0.4824 -0.6269 -1.6661
N 3.0575 3.8249 -1.2192
C -2.6959 -2.6810 0.3085
H 0.7933 1.5006 1.7161
H -3.1686 0.3381 1.6772
C -1.1782 -0.3502 1.2392
H 2.9502 0.8192 1.1522
H 0.8076 2.8855 0.6397
N -3.4901 -3.2657 -0.7583
H -1.3102 -1.9014 -1.1194
C -0.4904 -1.6710 0.8849
H -3.5101 -1.5493 3.0559
H -1.6849 0.3305 -0.7455
C -1.1143 0.6866 0.1177
H 3.1033 2.5697 1.0007
H -3.6205 -0.9381 -0.1424
H -4.4029 -3.5198 -0.4020
C 1.0810 1.8325 0.7187
H -2.6483 -3.3082 1.2062